# Isomers, computed (isolated molecules, 298.15 K)

## C9H17N (±0.2 kcal/mol)

isomer,relative enthalpy (kcal/mol)
C=CC/N=C\CC(C)(C)C,3.4
C=CC/N=C/CC(C)(C)C,0.0

## C17H29F2NO3 (±0.3 kcal/mol)

isomer,relative enthalpy (kcal/mol)
CC[C@](C)(CN[C@]12CCC[C@@H]1OCOC2)C1(C(F)(F)OC)CC1,5.8
CC[C@](C)(CN[C@]12CCC[C@H]1OCOC2)C1(C(F)(F)OC)CC1,0.0
CC[C@](C)(CN[C@@]12CCC[C@H]1OCOC2)C1(C(F)(F)OC)CC1,3.0
CC[C@](C)(CN[C@@]12CCC[C@@H]1OCOC2)C1(C(F)(F)OC)CC1,3.1

## C5H10N2O4S (±0.5 kcal/mol)

isomer,relative enthalpy (kcal/mol)
COC[C@H](C(=O)NCS)[N+](=O)[O-],86.9
CN[C@]1(S(N)(=O)=O)C[C@@H]1C(=O)O,31.8
CS(=O)(=O)CC(=O)NCC(N)=O,0.0
CS(=O)(=O)CNC(=O)[C@H](N)C=O,22.5
CS(=O)(=O)CNC(=O)NCC=O,18.0
C[S@](=O)CNC(=O)[C@@H](N)C(=O)O,11.5
NS(=O)(=O)[C@H]1CC[C@H]([N+](=O)[O-])C1,74.5
CS(=O)(=O)[C@H]1CCN([N+](=O)[O-])C1,101.3

## C6H11N3 (±0.19 kcal/mol)

isomer,relative enthalpy (kcal/mol)
N#C[C@H]1CCC[C@H](N)N1,0.0
N#C[C@H]1CCC[C@@H](N)N1,1.2

## C10H13N3O4 (±0.3 kcal/mol)

isomer,relative enthalpy (kcal/mol)
CC(=O)N[C@H]1CCc2nocc2C[C@H]1[N+](=O)[O-],0.0
CC(=O)N[C@H]1CCc2nocc2C[C@@H]1[N+](=O)[O-],1.0

## C12H15N7O2 (±0.3 kcal/mol)

isomer,relative enthalpy (kcal/mol)
CC(=O)c1cncc(NCO)c1/N=C/n1nccc1NN,0.0
CC(=O)c1cncc(NCO)c1/N=C\n1nccc1NN,7.8

## C12H11N5O (±0.3 kcal/mol)

isomer,relative enthalpy (kcal/mol)
O/N=C\[C@H]1C[C@H]1/N=N/c1ccnc2cccnc12,0.1
O/N=C/[C@H]1C[C@H]1/N=N/c1ccnc2cccnc12,0.0

## C6H12N2O (±0.4 kcal/mol)

isomer,relative enthalpy (kcal/mol)
O/N=C/[C@H]1CCCCN1,50.0
C[C@H]1NCC[C@H]1C(N)=O,0.0
C1NC[C@H]2CCO[C@H]2N1,26.0
CC(=O)[C@H]1NCC[C@@H]1N,17.3
O/N=C/N1CCCCC1,49.0
CN[C@H]1C[C@@H]1NC(C)=O,28.6
O=C[C@H]1CCNCNC1,32.4
C1C[C@H]2COCN[C@H]2N1,26.8